**Reaction energies, calculated (isolated molecules, 298.15 K, ±0.9 kcal/mol)**

reaction: type; reaction enthalpy (kcal/mol)
CC(=O)Nc1cncc(CO)c1 + nitric acid, O[N+](=O)[O-] → CC(=O)Nc1cc(CO)cnc1[N+](=O)[O-] + water, O: nitration of the aromatic ring with nitric acid; -29.8
CC(=O)Nc1cncc(CO)c1 + chlorine, ClCl → CC(=O)Nc1cncc(CO)c1Cl + hydrogen chloride, Cl: chlorination of the aromatic ring; -29.2
CC(=O)Nc1cncc(CO)c1 + water, O → acetic acid, CC(=O)O + Nc1cncc(CO)c1: hydrolysis of the C(=O)-N bond; 1.0
CC(=O)Nc1cncc(CO)c1 + nitric acid, O[N+](=O)[O-] → CC(=O)Nc1cncc(CO)c1[N+](=O)[O-] + water, O: nitration of the aromatic ring with nitric acid; -26.6
CC(=O)Nc1cncc(Cc2ccccc2)c1 + methane, C → CC(=O)Nc1cncc(C)c1 + toluene, Cc1ccccc1: exchange of groups with methane; 2.5
CC(=O)Nc1cncc(Cc2ccccc2)c1 + chlorine, ClCl → O=C(CCl)Nc1cncc(Cc2ccccc2)c1 + hydrogen chloride, Cl: chlorination of a saturated carbon; -26.8
CC(=O)Nc1cncc(Cc2ccccc2)c1 + nitric acid, O[N+](=O)[O-] → CC(=O)Nc1cc(Cc2ccccc2)cnc1[N+](=O)[O-] + water, O: nitration of the aromatic ring with nitric acid; -30.1
CC(=O)Nc1cncc(Cc2ccccc2)c1 + water, O → acetic acid, CC(=O)O + Nc1cncc(Cc2ccccc2)c1: hydrolysis of the C(=O)-N bond; 1.5